Bond dissociation enthalpy by substituent (computed, isolated molecules, 298.15 K, from a machine-learned potential, ±0.03 eV):

substituent: molecule | product | bond dissociation enthalpy (eV)
- allyl: C=CCCC(N)C#N | C=CCCC([NH])C#N + [H] | 4.444
- cyclopropyl: N#CC(N)CC1CC1 | N#CC([NH])CC1CC1 + [H] | 4.453
- carbamoyl: N#CC(N)CC(N)=O | N#CC([NH])CC(N)=O + [H] | 4.465
- cyanomethyl: N#CCCC(N)C#N | N#CCCC([NH])C#N + [H] | 4.477
- 4-fluorophenyl: N#CC(N)Cc1ccc(F)cc1 | N#CC([NH])Cc1ccc(F)cc1 + [H] | 4.495

- methylthio: CSCC(=O)c1cccc(SC)c1 | CSCC(=O)c1[c]ccc(SC)c1 + [H] | 4.866
- cyclopropyl: CSc1cccc(C(=O)CC2CC2)c1 | CSc1cc[c]c(C(=O)CC2CC2)c1 + [H] | 4.873
- hydroxymethyl: CSc1cccc(C(=O)CCO)c1 | CSc1cc[c]c(C(=O)CCO)c1 + [H] | 4.884
- carboxy: CSc1cccc(C(=O)CC(=O)O)c1 | CSc1cc[c]c(C(=O)CC(=O)O)c1 + [H] | 4.891
- methylsulfonyl: CSc1cccc(C(=O)CS(C)(=O)=O)c1 | CSc1cc[c]c(C(=O)CS(C)(=O)=O)c1 + [H] | 4.910

- hydroxymethyl: C[Si](C)(C)CC(=O)CC(O)CO | C[Si](C)(C)CC(=O)[CH]C(O)CO + [H] | 4.046
- trifluoromethyl: C[Si](C)(C)CC(=O)CC(O)C(F)(F)F | C[Si](C)(C)CC(=O)[CH]C(O)C(F)(F)F + [H] | 4.105
- chloromethyl: C[Si](C)(C)CC(=O)CC(O)CCl | C[Si](C)(C)CC(=O)[CH]C(O)CCl + [H] | 4.113
- formyl: C[Si](C)(C)CC(=O)CC(O)C=O | C[Si](C)(C)CC(=O)[CH]C(O)C=O + [H] | 4.113
- benzyl: C[Si](C)(C)CC(=O)CC(O)Cc1ccccc1 | C[Si](C)(C)CC(=O)[CH]C(O)Cc1ccccc1 + [H] | 4.118